Computed vibrations (isolated molecules, harmonic)

NC/C=[O+]\[O-], C2H5NO2

Harmonic vibrations (cm^-1): 174, 239, 309, 388, 514, 664, 805, 864, 892, 926, 1003, 1104, 1215, 1309, 1369, 1401, 1463, 1509, 1656, 3060, 3127, 3194, 3486, 3582
Zero-point energy: 204.9 kJ/mol
Entropy at 298.15 K (vibrations below 60 cm^-1 counted as 60): 303.9 J/(mol K)
Rotational constants (GHz): 9.157, 4.374, 3.374

O=C/C=[O+]/[O-], C2H2O3

Harmonic vibrations (cm^-1): 156, 233, 306, 502, 569, 834, 989, 1083, 1127, 1294, 1348, 1447, 1714, 3003, 3215
Zero-point energy: 106.6 kJ/mol
Entropy at 298.15 K (vibrations below 60 cm^-1 counted as 60): 296.8 J/(mol K)
Rotational constants (GHz): 45.053, 2.466, 2.338

[O-]/[O+]=C/C(F)(F)F, C2HF3O2

Harmonic vibrations (cm^-1): 38, 175, 196, 396, 396, 426, 565, 571, 713, 801, 905, 1026, 1196, 1210, 1281, 1348, 1477, 3220
Zero-point energy: 95.3 kJ/mol
Entropy at 298.15 K (vibrations below 60 cm^-1 counted as 60): 340.5 J/(mol K)
Rotational constants (GHz): 5.477, 1.616, 1.593